Conformers (computed, isolated molecules, atoms numbered as in the SMILES, hydrogens last, machine-learned potential, ±0.4 kJ/mol)

CO/C=C/[C@H]1OC[C@](O[C@H](F)c2cnncn2)([N+](=O)[O-])C1(F)F

| conformer | shape | ΔE (kJ/mol) |
| --- | --- | --- |
| 1 | C1-O2-C3-C4 0°; C3-C4-C5-O6 123°; C7-C8-O9-C10 167°; C8-O9-C10-F11 -118°; O9-C10-C12-C13 38° | 0.0 |
| 2 | C1-O2-C3-C4 1°; C3-C4-C5-O6 -6°; C7-C8-O9-C10 -36°; C8-O9-C10-F11 -42°; O9-C10-C12-C13 49° | 13.4 |
| 3 | C1-O2-C3-C4 1°; C3-C4-C5-O6 -8°; C7-C8-O9-C10 -176°; C8-O9-C10-F11 -31°; O9-C10-C12-C13 70° | 16.3 |
| 4 | C1-O2-C3-C4 2°; C3-C4-C5-O6 -6°; C7-C8-O9-C10 -47°; C8-O9-C10-F11 76°; O9-C10-C12-C13 -115° | 18.2 |
| 5 | C1-O2-C3-C4 0°; C3-C4-C5-O6 118°; C7-C8-O9-C10 -46°; C8-O9-C10-F11 -121°; O9-C10-C12-C13 99° | 18.4 |

SC/C=C\c1ccco1

| conformer | shape | ΔE (kJ/mol) |
| --- | --- | --- |
| 1 | H10-S1-C2-C3 63°; S1-C2-C3-C4 -98°; C3-C4-C5-C6 -173° | 0.0 |
| 2 | H10-S1-C2-C3 49°; S1-C2-C3-C4 -96°; C3-C4-C5-C6 18° | 1.4 |
| 3 | H10-S1-C2-C3 66°; S1-C2-C3-C4 110°; C3-C4-C5-C6 180° | 4.8 |
| 4 | H10-S1-C2-C3 -53°; S1-C2-C3-C4 -93°; C3-C4-C5-C6 25° | 5.0 |

O=C(O)CCC(=O)OC(=O)Cc1ccc(F)cc1

| conformer | shape | ΔE (kJ/mol) |
| --- | --- | --- |
| 1 | O1-C2-O3-H19 0°; O1-C2-C4-C5 -16°; C2-C4-C5-C6 -68°; C4-C5-C6-O7 -6°; C5-C6-O8-C9 158° | 0.0 |
| 2 | O1-C2-O3-H19 -1°; O1-C2-C4-C5 5°; C2-C4-C5-C6 66°; C4-C5-C6-O7 23°; C5-C6-O8-C9 -33° | 5.8 |
| 3 | O1-C2-O3-H19 0°; O1-C2-C4-C5 3°; C2-C4-C5-C6 -172°; C4-C5-C6-O7 58°; C5-C6-O8-C9 56° | 6.8 |
| 4 | O1-C2-O3-H19 0°; O1-C2-C4-C5 0°; C2-C4-C5-C6 -178°; C4-C5-C6-O7 0°; C5-C6-O8-C9 161° | 7.2 |
| 5 | O1-C2-O3-H19 2°; O1-C2-C4-C5 -157°; C2-C4-C5-C6 61°; C4-C5-C6-O7 5°; C5-C6-O8-C9 -178° | 12.7 |